# Computed bonds broken and formed (isolated molecules, 298.15 K, bond dissociation enthalpies in kJ/mol, ±2 kJ/mol)

C#Cc1ccc2cc([N+](=O)[O-])oc2c1 + O (water) -> C#CO (hydroxyacetylene) + O=[N+]([O-])c1cc2ccccc2o1; broken C-C in C#Cc1ccc2cc([N+](=O)[O-])oc2c1 584.7, O-H in O (water) 496.4; formed C-O in C#CO (hydroxyacetylene) 512.3, C-H in O=[N+]([O-])c1cc2ccccc2o1 474.3; ΔH 1081.1 - 986.6 = 94.5 kJ/mol

Oc1cccc(OCS)c1 + F (hydrogen fluoride) -> Fc1cccc(OCS)c1 + O (water); broken C-O in Oc1cccc(OCS)c1 466.3, F-H in F (hydrogen fluoride) 570.3; formed C-F in Fc1cccc(OCS)c1 528.8, O-H in O (water) 496.4; ΔH 1036.6 - 1025.2 = 11.4 kJ/mol

C=CCNS(=O)(=O)c1cccc(N)c1 + Cl (hydrogen chloride) -> NCl + C=CCNS(=O)(=O)c1ccccc1; broken N-C in C=CCNS(=O)(=O)c1cccc(N)c1 440.6, Cl-H in Cl (hydrogen chloride) 431.1; formed N-Cl in NCl 256.4, C-H in C=CCNS(=O)(=O)c1ccccc1 473.3; ΔH 871.7 - 729.7 = 142.0 kJ/mol

CC(=O)NCC(N)CC1CC1 + O (water) -> CC(=O)NCC(N)CO + C1CC1 (cyclopropane); broken C-C in CC(=O)NCC(N)CC1CC1 415.4, O-H in O (water) 496.4; formed C-O in CC(=O)NCC(N)CO 406.3, C-H in C1CC1 (cyclopropane) 454.7; ΔH 911.8 - 861.0 = 50.8 kJ/mol